Computed electron affinities of radicals (gas phase, 298.15 K, ±0.5 kcal/mol)

radical: anion; electron affinity (kcal/mol)
- CSN1CC([NH])CC1=O: CSN1CC([NH-])CC1=O; 35.2
- CSN1CC(N)[CH]C1=O: CSN1CC(N)[CH-]C1=O; 44.4